**Calculated reaction enthalpies from bond strengths (isolated molecules, 298.15 K, bond dissociation enthalpies in kcal/mol, ±0.5 kcal/mol)**

CN(C)C1COC(=O)C1CCO + hydrogen sulfide, S → OCCS + CN(C)C1COC(=O)C1; broken C-C in CN(C)C1COC(=O)C1CCO 88.5, S-H in hydrogen sulfide, S 90.9; formed C-S in OCCS 76.5, C-H in CN(C)C1COC(=O)C1 96.9; ΔH 179.4 - 173.4 = 6.0 kcal/mol

O=C(O)CS(=O)(=O)NCF + ammonia, N → NCS(=O)(=O)NCF + formic acid, O=CO; broken C-C in O=C(O)CS(=O)(=O)NCF 92.8, N-H in ammonia, N 107.2; formed C-N in NCS(=O)(=O)NCF 90.3, C-H in formic acid, O=CO 98.4; ΔH 200.0 - 188.7 = 11.3 kcal/mol